Isomers of C8H13NO2 (computed, gas phase, 298.15 K, ±2 kJ/mol):

isomer                      enthalpy above the lowest of these (kJ/mol)
CC(=O)CN(C=O)CC1CC1         40
C/N=C(\CC(C)=O)C[C@@H]1CO1  129
C=CC/C=N/C(=O)CCCO          67
C=CCN(C)/C=C/OC(C)=O        95
COc1nc(C(C)(C)C)co1         0